Geometry and vibrations, calculated (gas phase, Å, at the energy minimum)

CC(=O)OC/C(O)=C/C1CCC1, C9H14O3

Vibrational wavenumbers, cm⁻¹: 28, 35, 50, 77, 89, 119, 159, 221, 235, 275, 326, 406, 437, 464, 540, 608, 620, 640, 657, 735, 788, 801, 828, 860, 914, 917, 937, 950, 978, 991, 1037, 1042, 1058, 1077, 1110, 1176, 1202, 1217, 1255, 1258, 1263, 1271, 1285, 1289, 1304, 1334, 1394, 1410, 1422, 1440, 1479, 1482, 1487, 1488, 1491, 1517, 1747, 1772, 3052, 3054, 3068, 3069, 3073, 3089, 3115, 3117, 3132, 3145, 3162, 3169, 3185, 3678
Zero-point energy: 6.019 eV
Entropy at 298.15 K (vibrations below 60 cm^-1 counted as 60): 473.6 J/(mol K)
Rotational constants (GHz): 2.692, 0.354, 0.349

26
CC(=O)OC/C(O)=C/C1CCC1
H 1.92 -2.57 3.24
C 2.33 -2.49 2.24
H 3.30 -2.99 2.21
H -1.99 0.05 -2.10
O -1.58 0.06 0.55
C 1.28 -2.88 1.17
H 0.52 -3.61 1.43
H -0.25 0.04 -2.51
H 0.08 -1.20 1.85
C 2.25 -1.04 1.72
H -2.30 0.60 0.18
O -0.95 1.83 -1.89
H 1.77 -3.17 0.24
C -0.66 -0.14 -0.43
C 0.86 -1.39 1.12
H 2.30 -0.22 2.43
C -1.91 3.96 -1.71
H -1.71 4.14 -2.76
O -2.97 1.95 -0.92
C 0.48 -0.80 -0.19
H -2.82 4.45 -1.40
H 1.17 -0.93 -1.02
H -1.07 4.35 -1.14
H 2.97 -0.87 0.92
C -0.99 0.38 -1.79
C -2.03 2.49 -1.46

CC(=O)OC/C(O)=C\C1CCC1, C9H14O3

Vibrational wavenumbers, cm⁻¹: 21, 40, 48, 90, 98, 119, 164, 196, 268, 296, 353, 408, 421, 457, 492, 595, 602, 634, 652, 705, 786, 805, 853, 879, 900, 915, 937, 948, 978, 997, 1036, 1039, 1060, 1077, 1106, 1185, 1202, 1220, 1250, 1256, 1259, 1276, 1280, 1288, 1302, 1330, 1368, 1399, 1422, 1464, 1480, 1482, 1488, 1492, 1497, 1517, 1742, 1775, 3056, 3058, 3067, 3069, 3070, 3081, 3115, 3118, 3133, 3145, 3146, 3182, 3186, 3689
Zero-point energy: 6.017 eV
Entropy at 298.15 K (vibrations below 60 cm^-1 counted as 60): 471.6 J/(mol K)
Rotational constants (GHz): 2.075, 0.406, 0.369

26
CC(=O)OC/C(O)=C\C1CCC1
H -1.14 -0.57 3.00
H -2.23 -2.51 1.50
O 1.29 1.20 -1.40
C 2.27 3.26 -1.94
H -0.96 -3.00 3.60
C -0.29 -1.09 2.57
H 0.63 -0.61 2.90
H 0.81 -0.75 -1.26
H -0.98 -3.47 0.69
C -1.29 -0.26 0.31
C -0.43 -2.62 2.73
H 2.45 3.42 -0.88
H 0.48 -1.46 0.58
H -2.25 -0.00 0.74
C 1.13 2.31 -2.12
O 0.17 2.52 -2.84
H 2.05 4.19 -2.44
C -0.96 0.38 -0.82
O -1.83 1.28 -1.36
H 0.54 -3.11 2.67
H 0.09 0.08 -2.66
C -0.50 -1.28 1.04
H 3.17 2.81 -2.36
C -1.16 -2.64 1.37
C 0.30 0.15 -1.59
H -1.37 1.77 -2.06

CC(C)(C)/C=C(/O)CB(O)O, C7H15BO3

Vibrational wavenumbers, cm⁻¹: 36, 57, 73, 145, 177, 200, 222, 257, 294, 301, 316, 347, 364, 376, 424, 438, 471, 478, 499, 555, 604, 639, 707, 785, 809, 814, 867, 888, 946, 949, 962, 996, 1038, 1055, 1056, 1102, 1122, 1203, 1223, 1230, 1249, 1282, 1298, 1384, 1399, 1402, 1416, 1439, 1455, 1460, 1487, 1491, 1493, 1510, 1513, 1525, 1727, 3025, 3026, 3029, 3033, 3100, 3102, 3104, 3106, 3110, 3121, 3126, 3164, 3786, 3820, 3848
Zero-point energy: 6.079 eV
Entropy at 298.15 K (vibrations below 60 cm^-1 counted as 60): 463.4 J/(mol K)
Rotational constants (GHz): 1.674, 0.639, 0.545

26
CC(C)(C)/C=C(/O)CB(O)O
C 1.33 0.41 -0.25
H 0.15 -0.71 -1.65
O -0.47 1.14 -3.42
H 1.82 -0.44 -2.11
C -0.57 -0.62 1.14
H -0.61 1.96 -3.91
H -1.88 1.03 0.64
H -1.62 -0.08 -0.71
C -1.75 -0.02 0.37
B 0.54 1.28 -2.52
H -1.81 -1.08 2.86
C -0.41 -2.10 0.78
H -1.33 -2.65 1.00
H -2.67 -0.55 0.62
H 1.87 2.44 -1.74
H -0.09 -0.96 3.24
H -1.03 0.50 2.94
C -0.90 -0.53 2.64
C 0.94 0.03 -1.64
O 2.49 1.16 -0.29
H 0.40 -2.55 1.36
O 1.18 2.48 -2.42
H -0.18 -2.24 -0.27
H 2.72 1.42 0.61
C 0.71 0.15 0.91
H 1.18 0.56 1.80

CC(C)(C)/C=C(\O)CB(O)O, C7H15BO3

Vibrational wavenumbers, cm⁻¹: 45, 50, 68, 130, 155, 201, 212, 249, 281, 294, 317, 330, 356, 403, 417, 431, 434, 453, 518, 595, 616, 689, 707, 770, 787, 814, 877, 892, 941, 953, 964, 981, 1037, 1055, 1056, 1106, 1140, 1168, 1229, 1236, 1246, 1290, 1342, 1372, 1395, 1404, 1410, 1438, 1446, 1452, 1481, 1488, 1492, 1512, 1512, 1522, 1732, 3014, 3024, 3026, 3030, 3090, 3094, 3107, 3108, 3113, 3116, 3119, 3174, 3788, 3844, 3851
Zero-point energy: 6.075 eV
Entropy at 298.15 K (vibrations below 60 cm^-1 counted as 60): 467.5 J/(mol K)
Rotational constants (GHz): 2.251, 0.500, 0.478

26
CC(C)(C)/C=C(\O)CB(O)O
H -4.15 -3.09 -0.65
C -0.26 -1.01 0.11
H 2.68 0.40 1.21
C 2.38 0.77 0.23
H 3.04 1.59 -0.05
C -1.20 -2.07 0.58
H 0.94 -0.71 -1.36
O -3.54 -2.87 0.05
H -0.63 -2.99 0.75
C 0.92 1.26 0.29
H 1.51 3.20 1.06
C -0.02 0.15 0.72
H 1.12 2.01 2.31
H -0.55 0.30 1.65
H 2.53 -0.03 -0.48
C 0.84 2.38 1.32
O 0.33 -1.39 -1.08
H -0.18 2.77 1.39
H 1.17 2.68 -1.33
H 0.56 1.12 -1.89
H -1.32 -2.02 -2.02
O -2.20 -2.33 -1.80
H -0.51 2.22 -1.03
C 0.51 1.85 -1.07
H -1.63 -1.78 1.54
B -2.35 -2.42 -0.45